One bond to hydrogen stretched or pressed: computed positions (Å) and forces (eV/Å, ±0.009); atoms in the order of the SMILES, hydrogens last

molecule,bond,relaxed length (Å),length (Å),"force on H, away from its neighbour (eV/Å)",energy above the relaxed shape (eV)
CO/C(CN(C)C)=N/O,C1–H12,1.088,1.198,-2.670,0.162
CCC/C(=N\CC(N)=O)OC,C1–H14,1.091,0.961,6.318,0.362
C=C(C)C/C(O)=C/C(N)=O,C1–H11,1.082,0.995,3.874,0.154

CO/C(CN(C)C)=N/O:

{"atoms": ["C", "O", "C", "C", "N", "C", "C", "N", "O", "H", "H", "H", "H", "H", "H", "H", "H", "H", "H", "H", "H"],
 "positions": [[1.288, -1.655, -2.591], [1.119, -1.415, -1.195], [0.752, -0.159, -0.867], [0.667, 0.053, 0.616], [-0.589, 0.697, 0.989], [-0.555, 1.099, 2.386], [-1.721, -0.182, 0.732], [0.532, 0.703, -1.783], [0.166, 1.974, -1.318], [1.578, -2.697, -2.672], [2.06, -1.005, -2.998], [0.265, -1.45, -3.179], [1.484, 0.714, 0.912], [0.804, -0.912, 1.119], [0.267, 1.794, 2.548], [-0.424, 0.237, 3.056], [-1.487, 1.597, 2.642], [-1.668, -1.099, 1.334], [-2.645, 0.342, 0.972], [-1.744, -0.455, -0.321], [-0.245, 1.836, -0.438]],
 "forces": [[-2.088, 0.383, -1.051], [-0.014, -0.036, -0.199], [-0.017, 0.042, 0.018], [0.005, 0.002, 0.025], [-0.002, 0.01, 0.006], [0.023, -0.009, -0.02], [-0.025, 0.012, -0.011], [0.005, 0.008, -0.013], [-0.007, -0.008, 0.012], [-0.081, 0.017, -0.028], [-0.096, 0.046, -0.045], [2.291, -0.457, 1.293], [-0.005, -0.008, 0.001], [-0.002, 0.001, 0.001], [-0.007, -0.006, 0.005], [-0.004, 0.008, -0.003], [-0.007, 0.004, 0.004], [0.004, -0.006, 0.006], [0.021, -0.012, -0.002], [-0.002, 0.002, 0.002], [0.005, 0.011, -0.002]]}

CCC/C(=N\CC(N)=O)OC:

{"atoms": ["C", "C", "C", "C", "N", "C", "C", "N", "O", "O", "C", "H", "H", "H", "H", "H", "H", "H", "H", "H", "H", "H", "H", "H", "H"],
 "positions": [[1.678, -0.585, -1.937], [2.418, 0.208, -0.868], [1.48, 1.078, -0.026], [0.491, 0.248, 0.74], [-0.762, 0.139, 0.582], [-1.413, 0.91, -0.462], [-2.902, 0.618, -0.559], [-3.369, -0.286, 0.327], [-3.589, 1.181, -1.392], [1.122, -0.464, 1.695], [0.307, -1.333, 2.472], [1.17, 0.081, -2.636], [2.365, -1.206, -2.509], [1.016, -1.161, -1.546], [2.959, -0.468, -0.207], [3.159, 0.857, -1.337], [0.951, 1.783, -0.664], [2.063, 1.65, 0.698], [-1.0, 0.704, -1.452], [-1.327, 1.985, -0.292], [-2.728, -0.691, 0.985], [-4.346, -0.511, 0.322], [0.979, -1.808, 3.179], [-0.464, -0.772, 2.995], [-0.169, -2.08, 1.838]],
 "forces": [[4.121, 3.598, -2.502], [0.078, 0.076, -0.085], [0.018, -0.009, 0.035], [0.01, 0.009, -0.018], [-0.013, -0.003, -0.007], [-0.007, -0.022, 0.0], [-0.017, 0.01, -0.031], [-0.008, 0.015, -0.012], [0.013, -0.015, 0.026], [0.024, 0.003, 0.006], [-0.01, -0.043, 0.017], [0.088, 0.046, -0.029], [0.054, 0.08, -0.032], [-4.339, -3.789, 2.596], [0.001, -0.008, 0.011], [0.002, 0.001, 0.037], [-0.008, 0.015, -0.008], [-0.014, -0.009, -0.011], [-0.011, 0.004, 0.011], [0.003, 0.007, -0.001], [0.004, -0.006, 0.012], [0.012, 0.001, -0.002], [-0.015, 0.014, -0.018], [0.003, 0.012, 0.004], [0.007, 0.013, 0.004]]}

C=C(C)C/C(O)=C/C(N)=O:

{"atoms": ["C", "C", "C", "C", "C", "O", "C", "C", "N", "O", "H", "H", "H", "H", "H", "H", "H", "H", "H", "H", "H"],
 "positions": [[-1.448, 0.215, -2.287], [-1.511, 0.352, -0.961], [-1.709, 1.683, -0.298], [-1.404, -0.835, -0.047], [-0.108, -0.937, 0.704], [-0.19, -1.739, 1.762], [1.036, -0.31, 0.343], [2.247, -0.502, 1.124], [3.355, 0.162, 0.715], [2.289, -1.229, 2.127], [-1.33, -0.68, -2.706], [-1.529, 1.069, -2.944], [-1.726, 2.49, -1.027], [-2.651, 1.694, 0.252], [-0.916, 1.88, 0.425], [-1.533, -1.764, -0.606], [-2.198, -0.808, 0.704], [0.719, -1.754, 2.159], [1.04, 0.321, -0.533], [4.205, 0.031, 1.231], [3.351, 0.736, -0.104]],
 "forces": [[-0.433, 3.325, 1.593], [-0.017, 0.142, -0.017], [0.005, -0.006, -0.007], [-0.01, -0.014, 0.003], [0.01, -0.003, 0.01], [-0.026, -0.003, -0.005], [0.021, 0.007, -0.018], [0.002, 0.012, 0.006], [-0.003, -0.025, 0.033], [0.003, 0.01, -0.016], [0.459, -3.48, -1.64], [-0.01, 0.051, 0.047], [0.002, -0.013, 0.008], [-0.008, 0.003, 0.015], [-0.001, 0.002, 0.003], [0.0, -0.007, 0.001], [-0.001, -0.006, -0.006], [0.015, 0.001, 0.001], [-0.003, -0.006, 0.012], [-0.003, 0.0, -0.007], [-0.004, 0.008, -0.017]]}